Effects of one substituent, computed (gas phase, 298.15 K, ±0.03 eV)

**Bond dissociation enthalpy**

substituent: molecule, product, bond dissociation enthalpy (eV)
H: ClCCCCc1ccccc1, [CH2]CCl + [CH2]Cc1ccccc1, 3.896
2-hydroxyethyl: OCCC(Cl)CCCc1ccccc1, [CH2]C(Cl)CCO + [CH2]Cc1ccccc1, 3.897
methyl: CC(Cl)CCCc1ccccc1, [CH2]C(C)Cl + [CH2]Cc1ccccc1, 3.907
ethyl: CCC(Cl)CCCc1ccccc1, [CH2]C(Cl)CC + [CH2]Cc1ccccc1, 3.910
allyl: C=CCC(Cl)CCCc1ccccc1, [CH2]C(Cl)CC=C + [CH2]Cc1ccccc1, 3.920
chloromethyl: ClCC(Cl)CCCc1ccccc1, [CH2]C(Cl)CCl + [CH2]Cc1ccccc1, 3.926
carboxymethyl: O=C(O)CC(Cl)CCCc1ccccc1, [CH2]C(Cl)CC(=O)O + [CH2]Cc1ccccc1, 3.937

**Deprotonation enthalpy**

substituent: molecule, product, deprotonation enthalpy (eV)
nitro: COC(=O)CC(=O)C[N+](=O)[O-], COC(=O)CC(=O)[CH-][N+](=O)[O-], 14.138
carboxy: COC(=O)CC(=O)CC(=O)O, COC(=O)CC(=O)[CH-]C(=O)O, 14.201
formyl: COC(=O)CC(=O)CC=O, COC(=O)CC(=O)[CH-]C=O, 14.387
cyano: COC(=O)CC(=O)CC#N, COC(=O)CC(=O)[CH-]C#N, 14.408
carbamoyl: COC(=O)CC(=O)CC(N)=O, COC(=O)CC(=O)[CH-]C(N)=O, 14.547
methylsulfonyl: COC(=O)CC(=O)CS(C)(=O)=O, COC(=O)CC(=O)[CH-]S(C)(=O)=O, 14.549
acetyl: COC(=O)CC(=O)CC(C)=O, COC(=O)CC(=O)[CH-]C(C)=O, 14.608
trifluoromethyl: COC(=O)CC(=O)CC(F)(F)F, COC(=O)CC(=O)[CH-]C(F)(F)F, 14.923
difluoromethyl: COC(=O)CC(=O)CC(F)F, COC(=O)CC(=O)[CH-]C(F)F, 14.951
phenyl: COC(=O)CC(=O)Cc1ccccc1, COC(=O)CC(=O)[CH-]c1ccccc1, 14.957
ethynyl: C#CCC(=O)CC(=O)OC, C#C[CH-]C(=O)CC(=O)OC, 14.980
acetamido: COC(=O)CC(=O)CNC(C)=O, COC(=O)CC(=O)[CH-]NC(C)=O, 15.044
vinyl: C=CCC(=O)CC(=O)OC, C=C[CH-]C(=O)CC(=O)OC, 15.044
bromo: COC(=O)CC(=O)CBr, COC(=O)CC(=O)[CH-]Br, 15.204
mercapto: COC(=O)CC(=O)CS, COC(=O)CC(=O)[CH-]S, 15.231
methylthio: COC(=O)CC(=O)CSC, COC(=O)CC(=O)[CH-]SC, 15.232
trimethylsilyl: COC(=O)CC(=O)C[Si](C)(C)C, COC(=O)CC(=O)[CH-][Si](C)(C)C, 15.255
chloro: COC(=O)CC(=O)CCl, COC(=O)CC(=O)[CH-]Cl, 15.278
hydroxymethyl: COC(=O)CC(=O)CCO, COC(=O)CC(=O)[CH-]CO, 15.338
benzyl: COC(=O)CC(=O)CCc1ccccc1, COC(=O)CC(=O)[CH-]Cc1ccccc1, 15.355
hydroxy: COC(=O)CC(=O)CO, COC(=O)CC(=O)[CH-]O, 15.433
aminomethyl: COC(=O)CC(=O)CCN, COC(=O)CC(=O)[CH-]CN, 15.446
acetoxy: COC(=O)CC(=O)COC(C)=O, COC(=O)CC(=O)[CH-]OC(C)=O, 15.467
tert-butyl: COC(=O)CC(=O)CC(C)(C)C, COC(=O)CC(=O)[CH-]C(C)(C)C, 15.467
cyclopropyl: COC(=O)CC(=O)CC1CC1, COC(=O)CC(=O)[CH-]C1CC1, 15.541
fluoro: COC(=O)CC(=O)CF, COC(=O)CC(=O)[CH-]F, 15.542
isopropyl: COC(=O)CC(=O)CC(C)C, COC(=O)CC(=O)[CH-]C(C)C, 15.558
amino: COC(=O)CC(=O)CN, COC(=O)CC(=O)[CH-]N, 15.561
methoxy: COCC(=O)CC(=O)OC, CO[CH-]C(=O)CC(=O)OC, 15.589
ethyl: CCCC(=O)CC(=O)OC, CC[CH-]C(=O)CC(=O)OC, 15.600
dimethylamino: COC(=O)CC(=O)CN(C)C, COC(=O)CC(=O)[CH-]N(C)C, 15.606
methyl: CCC(=O)CC(=O)OC, C[CH-]C(=O)CC(=O)OC, 15.658
H: COC(=O)CC(C)=O, [CH2-]C(=O)CC(=O)OC, 15.677

**Hydrogenation of the C#C bond to C=C with [H][H]**

substituent: molecule, product, reaction enthalpy (eV)
cyanomethyl: N#CCC#CCC1CC1, N#CCC=CCC1CC1, -1.843
cyano: N#CC#CCC1CC1, N#CC=CCC1CC1, -1.819
fluoromethyl: FCC#CCC1CC1, FCC=CCC1CC1, -1.808
hydroxymethyl: OCC#CCC1CC1, OCC=CCC1CC1, -1.770
H: C#CCC1CC1 (propargylcyclopropane), C=CCC1CC1, -1.737
4-pyridyl: C(#Cc1ccncc1)CC1CC1, C(=Cc1ccncc1)CC1CC1, -1.727
2-oxopropyl: CC(=O)CC#CCC1CC1, CC(=O)CC=CCC1CC1, -1.697
methyl: CC#CCC1CC1, CC=CCC1CC1, -1.666
cyclobutyl: C(#CC1CCC1)CC1CC1, C(=CC1CCC1)CC1CC1, -1.592